Pretzel cut from germanium, Ge45H80, heated, 1.5 ps at each temperature, calculated

temperature (K): 300, 700, 1100, 1600, 2200
bonds left from before heating: 100%, 100%, 100%, 100%, 98%
pieces: 1, 1, 1, 1, 1
outcome: holds its shape, holds its shape, holds its shape, bends but holds, bends but holds